# Electron affinities of radicals, calculated (isolated molecules, 298.15 K, ±2 kJ/mol)

| radical | anion | electron affinity (kJ/mol) |
| --- | --- | --- |
| CC(C)C([O])C=CC(=O)P(C)C | CC(C)C([O-])C=CC(=O)P(C)C | 256.7 |
| [CH2]S(=O)(=O)c1ccc(Br)o1 | [CH2-]S(=O)(=O)c1ccc(Br)o1 | 254.2 |
| CC(C)[CH]C(=O)NCCl | CC(C)[CH-]C(=O)NCCl | 189.7 |
| CC(C)CC(=O)[N]CCl | CC(C)CC(=O)[N-]CCl | 323.1 |